Isomers (computed, gas phase, 298.15 K)

**C6H11BrO2 (±0.4 kcal/mol)**

isomer: relative enthalpy (kcal/mol)
COC[C@@H](Br)CC(C)=O: 0.0
C=C(C)[C@@](O)(CBr)OC: 6.5
C=C(C)COCOCBr: 18.6

**C11H6F2N6O3 (±0.3 kcal/mol)**

N#Cc1cnc(/C(=N\O)C(F)F)c(C(=O)Oc2cnn[nH]2)c1: 0.0
N#Cc1cnc(/C(=N/O)C(F)F)c(C(=O)Oc2cnn[nH]2)c1: 1.7

**C6H6N2O2 (±0.5 kcal/mol)**

C=Cc1cc(C(N)=O)on1: 0.0
N#CCc1cc(CO)on1: 13.2
O=Cc1cc([C@@H]2CO2)[nH]n1: 14.1
COc1cc(CC#N)no1: 18.7
Nc1ccccc1[N+](=O)[O-]: 24.4
Nc1cccc([N+](=O)[O-])c1: 25.7

**C14H15F3N4O2 (±0.3 kcal/mol)**

O/N=C/c1c(NC[C@@H]2CCOC2)ccc2c(C(F)(F)F)n[nH]c12: 0.0
O/N=C\c1c(NC[C@@H]2CCOC2)ccc2c(C(F)(F)F)n[nH]c12: 4.1

**C9H6FNS (±0.5 kcal/mol)**

Fc1csc(-c2ccccc2)n1: 0.0
Fc1nc(-c2ccccc2)cs1: 2.5

**C6H4N4O4S (±0.7 kcal/mol)**

Nc1nc(C(=O)O)c(Oc2ncsn2)o1: 0.0
CS(=O)(=O)c1cc([N+](=O)[O-])nc(C#N)n1: 93.6

**C9H15NO3 (±0.2 kcal/mol)**

C=C[C@@H](CCO)C[C@H](C=C)[N+](=O)[O-]: 0.0
C=C[C@@H](CCO)C[C@@H](C=C)[N+](=O)[O-]: 0.7

**C10H14O3Si (±0.6 kcal/mol)**

CC(=O)O[SiH2]OCCc1ccccc1: 0.0
COc1ccc(C[SiH2]OC(C)=O)cc1: 32.2
COC(=O)[SiH2]OCCc1ccccc1: 45.1